**Effects of one substituent, calculated (gas phase, 298.15 K, machine-learned potential, ±0.6 kcal/mol)**

**Deprotonation enthalpy**

substituent: molecule; product; deprotonation enthalpy (kcal/mol)
acetoxy: CC(=O)OCS(=O)(=O)NCO; CC(=O)OCS(=O)(=O)[N-]CO; 338.3
acetyl: CC(=O)CS(=O)(=O)NCO; CC(=O)CS(=O)(=O)[N-]CO; 336.0
acetamido: CC(=O)NCS(=O)(=O)NCO; CC(=O)NCS(=O)(=O)[N-]CO; 336.2
dimethylamino: CN(C)CS(=O)(=O)NCO; CN(C)CS(=O)(=O)[N-]CO; 342.8
cyclopropyl: O=S(=O)(CC1CC1)NCO; O=S(=O)(CC1CC1)[N-]CO; 341.8

**Hydrolysis of the C(=O)-N bond with O**

substituent: molecule; product; reaction enthalpy (kcal/mol)
phenyl: NCC(=O)NCc1ccccc1; NCC(=O)O + NCc1ccccc1; 8.0
vinyl: C=CCNC(=O)CN; C=CCN + NCC(=O)O; 7.2
acetyl: CC(=O)CNC(=O)CN; CC(=O)CN + NCC(=O)O; 7.6
acetoxy: CC(=O)OCNC(=O)CN; CC(=O)OCN + NCC(=O)O; 5.8
aminomethyl: NCCNC(=O)CN; NCC(=O)O + NCCN; 7.9